## Geometry (calculated, isolated molecules, Å, at the energy minimum)

16
C5H6ClNO3
H 1.039 1.960 -1.399
H -0.845 -1.769 -0.660
C -0.552 -0.864 1.216
Cl 1.825 1.314 0.709
C 1.169 0.996 -0.920
O -0.307 -1.549 2.175
O 1.172 -1.726 -0.265
C -1.148 1.019 0.014
O -1.668 2.077 -0.222
H 1.907 0.399 -1.444
H -0.552 0.219 -1.881
H -1.798 0.653 1.984
H 1.321 -2.150 0.589
C -0.160 0.260 -0.866
C -0.084 -1.121 -0.207
N -1.318 0.282 1.179
SMILES: O=C1NC(=O)[C@@H](CCl)[C@H]1O